## Heats of reaction (calculated, isolated molecules, 298.15 K, ±0.03 eV)

reaction,type,ΔH (eV)
CC(=O)NC1CC(F)OC1=O + C → CC + O=CNC1CC(F)OC1=O,exchange of groups with methane,0.405